## Conformers, computed (isolated molecules, atoms numbered as in the SMILES, hydrogens last, from a machine-learned potential, ±0.004 eV)

### c1ccc(Cc2ccon2)cc1

| conformer | shape | relative energy (eV) |
| --- | --- | --- |
| 1 | C3-C4-C5-C6 116°; C4-C5-C6-C7 -58° | 0.000 |
| 2 | C3-C4-C5-C6 111°; C4-C5-C6-C7 -55° | 0.001 |

### CN(C)CC#C[Si](C)(C)C

| conformer | shape | relative energy (eV) |
| --- | --- | --- |
| 1 | C1-N2-C4-C5 -62° | 0.000 |
| 2 | C1-N2-C4-C5 174° | 0.045 |

### OC[C@H]1CCC[C@H](Br)C1

| conformer | shape | relative energy (eV) |
| --- | --- | --- |
| 1 | H10-O1-C2-C3 -179°; O1-C2-C3-C4 -63°; C2 on C3 equatorial; Br8 on C7 axial | 0.000 |
| 2 | H10-O1-C2-C3 -62°; O1-C2-C3-C4 178°; C2 on C3 equatorial; Br8 on C7 axial | 0.002 |
| 3 | H10-O1-C2-C3 -179°; O1-C2-C3-C4 176°; C2 on C3 equatorial; Br8 on C7 axial | 0.015 |
| 4 | H10-O1-C2-C3 63°; O1-C2-C3-C4 59°; C2 on C3 axial; Br8 on C7 equatorial | 0.068 |
| 5 | H10-O1-C2-C3 -62°; O1-C2-C3-C4 178°; C2 on C3 axial; Br8 on C7 equatorial | 0.073 |

### C=Cc1cnc(C=C)cn1

| conformer | shape | relative energy (eV) |
| --- | --- | --- |
| 1 | C1-C2-C3-C4 -179°; N5-C6-C7-C8 0° | 0.000 |
| 2 | C1-C2-C3-C4 180°; N5-C6-C7-C8 171° | 0.036 |
| 3 | C1-C2-C3-C4 12°; N5-C6-C7-C8 -170° | 0.076 |

### CO[C@H]1C[C@H]2N[C@@H](CO)[C@@H](OC(=O)[C@H]3CCCN3)[C@H]2CC[C@H]1NN

| conformer | shape | relative energy (eV) |
| --- | --- | --- |
| 1 | C1-O2-C3-C4 141°; N6-C7-C8-O9 -174°; C7-C8-O9-H36 -73°; C7-C10-O11-C12 -95°; C10-O11-C12-O13 4°; hydrogen bond O9-H···O13 1.94 Å | 0.000 |
| 2 | C1-O2-C3-C4 70°; N6-C7-C8-O9 -175°; C7-C8-O9-H36 -73°; C7-C10-O11-C12 -94°; C10-O11-C12-O13 3°; hydrogen bond O9-H···O13 1.96 Å | 0.027 |
| 3 | C1-O2-C3-C4 69°; N6-C7-C8-O9 -175°; C7-C8-O9-H36 -74°; C7-C10-O11-C12 -93°; C10-O11-C12-O13 -2°; hydrogen bond O9-H···O13 1.96 Å | 0.089 |
| 4 | C1-O2-C3-C4 69°; N6-C7-C8-O9 47°; C7-C8-O9-H36 -32°; C7-C10-O11-C12 -90°; C10-O11-C12-O13 -5°; hydrogen bond O9-H···N6 2.16 Å; hydrogen bond N24-H···O2 2.10 Å | 0.110 |
| 5 | C1-O2-C3-C4 65°; N6-C7-C8-O9 -53°; C7-C8-O9-H36 -71°; C7-C10-O11-C12 -76°; C10-O11-C12-O13 2° | 0.195 |

### CO[C@H]1C[C@H]2N[C@@H](CO)[C@@H](OC(=O)[C@H]3CCCN3)[C@@H]2CC[C@@H]1NN

| conformer | shape | relative energy (eV) |
| --- | --- | --- |
| 1 | C1-O2-C3-C4 74°; N6-C7-C8-O9 -53°; C7-C8-O9-H36 46°; C7-C10-O11-C12 -146°; C10-O11-C12-O13 4°; hydrogen bond O9-H···N6 2.20 Å; hydrogen bond N23-H···O2 2.13 Å | 0.000 |
| 2 | C1-O2-C3-C4 74°; N6-C7-C8-O9 -59°; C7-C8-O9-H36 41°; C7-C10-O11-C12 -88°; C10-O11-C12-O13 -4°; hydrogen bond N23-H···O2 2.12 Å | 0.074 |
| 3 | C1-O2-C3-C4 -57°; N6-C7-C8-O9 -167°; C7-C8-O9-H36 -70°; C7-C10-O11-C12 -91°; C10-O11-C12-O13 4°; hydrogen bond O9-H···O13 1.93 Å | 0.122 |
| 4 | C1-O2-C3-C4 71°; N6-C7-C8-O9 -174°; C7-C8-O9-H36 72°; C7-C10-O11-C12 64°; C10-O11-C12-O13 4°; hydrogen bond N6-H···O13 2.16 Å; hydrogen bond N23-H···O2 2.11 Å | 0.238 |
| 5 | C1-O2-C3-C4 -68°; N6-C7-C8-O9 -172°; C7-C8-O9-H36 43°; C7-C10-O11-C12 -76°; C10-O11-C12-O13 -1° | 0.273 |